**Calculated geometry (isolated molecules, Å, at the energy minimum)**

**C#CC(=O)/C(C=O)=C\C=C, C8H6O2**

Rotational constants (GHz): 1.909, 0.964, 0.646

16
C8H6O2
H -1.5785 0.4258 1.6167
H 1.3000 -4.4308 -1.5323
C 1.4643 0.0299 -1.3630
C 0.9671 -3.5521 -1.0363
C 0.5833 -2.5630 -0.4613
O -0.5771 -1.5600 1.2678
C -1.1849 1.2841 1.0964
H -2.4108 2.6961 2.0870
C -1.6352 2.5221 1.3561
O 1.8076 1.0772 -1.8656
C 0.4320 -0.0673 -0.2953
C -0.1516 1.0886 0.1087
H 1.9202 -0.9178 -1.6818
H -1.2286 3.3830 0.8418
C 0.0881 -1.3956 0.2621
H 0.2040 1.9798 -0.4008

**C#CC(=O)/C(O)=C\C=C, C7H6O2**

Rotational constants (GHz): 2.107, 1.369, 0.830

15
C7H6O2
H 3.1155 0.6308 1.4152
C 1.1385 0.2896 0.7514
C -0.1791 -0.5428 -1.9306
O -2.4668 -0.6303 -1.6284
H 1.7870 0.8808 2.6764
H -3.1799 -0.2063 0.1299
O -2.5679 0.0336 0.8434
C -0.2664 0.2730 1.0807
C 0.7496 -0.6808 -2.6873
C -1.3719 -0.4122 -1.1250
C -1.3308 -0.0215 0.2992
C 2.0654 0.6184 1.6645
H 1.5768 -0.7999 -3.3434
H 1.4486 0.0332 -0.2489
H -0.5186 0.5343 2.1028

**C#C/C(C=O)=C/C=C, C7H6O**

Rotational constants (GHz): 3.489, 1.267, 0.929

14
C7H6O
H 1.9535 1.9141 -1.5920
H 0.7034 -1.5184 4.0489
C 1.0350 1.6010 -2.0702
C 0.4079 -1.2256 3.0723
C -0.3412 -0.5114 0.6511
H -1.9360 -0.7414 -0.8430
C 0.1713 0.7911 -1.4412
C 0.0706 -0.8940 1.9624
H 1.3670 0.6468 0.3388
H 0.8409 1.9650 -3.0677
H -0.7371 0.4978 -1.9472
C -1.6343 -1.0490 0.1683
O -2.3373 -1.7840 0.8219
C 0.4362 0.3080 -0.1023

**C#C/C(C=O)=C\C=C, C7H6O**

Rotational constants (GHz): 3.490, 1.297, 0.946

14
C7H6O
H 0.1680 -2.5079 -1.2706
C -1.7468 1.6624 -1.5322
C 1.3957 0.4780 2.3147
C 0.4161 -0.4976 0.3063
C -1.1106 0.6975 -1.1859
H 1.9290 -0.4401 2.5225
C -0.3646 -0.4525 -0.7990
C 0.6031 0.5881 1.2395
C -0.4381 -1.6640 -1.6456
H 0.0730 1.5101 1.0386
H -2.3076 2.5089 -1.8419
O -1.0888 -1.7584 -2.6574
H 1.5260 1.2990 3.0032
H 0.9455 -1.4234 0.5077

**C#CC/C(=C/C=C)C(=O)B(O)O, C8H9BO3**

Rotational constants (GHz): 1.229, 0.645, 0.501

21
C8H9BO3
H -2.2294 0.2244 1.1268
B 2.2320 -0.6055 -0.3406
H 3.6784 -0.6293 0.9380
O 0.3132 -0.8319 -1.7702
H 1.9638 3.8694 -0.6214
C -0.3163 0.1314 0.3103
C 0.2237 1.1670 1.2723
C 0.6569 -0.4381 -0.6571
O 2.7329 -0.4633 0.9101
H -1.7115 -1.7593 -1.2000
C -1.6101 -0.2461 0.3678
C -2.2821 -1.2452 -0.4417
H 2.4597 -1.0732 -2.1630
H -4.1690 -0.9943 0.4763
C -3.5823 -1.5184 -0.2672
O 3.0144 -0.9625 -1.3813
C 1.4724 3.1040 -0.0739
H -4.0869 -2.2614 -0.8663
H 0.9305 0.7079 1.9644
H -0.5984 1.5772 1.8577
C 0.9081 2.2474 0.5593

**C#CC/C(=C/C=C)C(=O)Cc1ccccc1, C15H14O**

Rotational constants (GHz): 0.642, 0.403, 0.305

30
C15H14O
H -2.2159 2.3808 0.5784
H -1.5434 1.3789 -2.2760
H 1.5548 -4.2069 0.3600
H 0.3891 0.4377 -2.7371
C -0.4621 -1.2336 1.7667
C 3.1596 1.8772 -2.0086
H -0.6805 -4.5912 1.3517
H -1.9680 -2.6782 2.2537
H -1.0274 -0.3998 2.1643
H 2.2707 0.4059 0.5547
H 1.6232 0.7364 2.1644
C -0.9918 -2.5173 1.8183
C 1.3662 0.3910 1.1639
C 1.5130 -2.0902 0.7025
H 4.0640 2.4253 -2.1029
C -1.3079 1.5734 -1.2333
C -2.3844 2.1737 -0.4669
C 0.9858 -3.3767 0.7546
H -3.7259 2.2907 -2.0964
H -4.3617 2.9212 -0.4798
H 2.4913 -1.9251 0.2687
C 0.7969 -1.0067 1.2086
C -0.0849 1.2010 -0.8040
H 1.0886 -0.4901 -1.4273
C -3.5553 2.4769 -1.0438
O -0.0847 2.2672 1.3199
C 2.1293 1.2591 -1.9139
C -0.2688 -3.5928 1.3120
C 0.8704 0.5263 -1.7634
C 0.3598 1.3855 0.6110